# Computed acidities (gas phase, 298.15 K, ±2 kJ/mol)

## CN(C)c1cccc2cc(CO)[nH]c12

| ion formed | atom | deprotonation enthalpy (kJ/mol) |
| --- | --- | --- |
| CN(C)c1cccc2cc(CO)[n-]c12 | N | 1433 |
| CN(C)c1cccc2cc(C[O-])[nH]c12 | O | 1505 |

## NC(=O)C1CCN([N+](=O)[O-])C(=O)C1

| ion formed | atom | deprotonation enthalpy (kJ/mol) |
| --- | --- | --- |
| [NH-]C(=O)C1CCN([N+](=O)[O-])C(=O)C1 | N | 1434 |
| NC(=O)C1[CH-]C(=O)N([N+](=O)[O-])CC1 | C | 1440 |
| NC(=O)[C-]1CCN([N+](=O)[O-])C(=O)C1 | C | 1491 |

## CC(=O)N(C=O)COC(=O)C1(Cl)OC1SCN

| ion formed | atom | deprotonation enthalpy (kJ/mol) |
| --- | --- | --- |
| [CH2-]C(=O)N(C=O)COC(=O)C1(Cl)OC1SCN | C | 1428 |